Bonds broken and formed, calculated (gas phase, 298.15 K, bond dissociation enthalpies in kJ/mol, machine-learned potential, ±1.8 kJ/mol):

FC(F)N1CC1 + Cl → ClN1CC1 + FCF; broken N-C in FC(F)N1CC1 377, Cl-H in Cl 431; formed N-Cl in ClN1CC1 233, C-H in FCF 425; ΔH 808 - 658 = 150 kJ/mol